**Geometry (computed, isolated molecules, Å, at the energy minimum)**

35
C12H16N4O2S
N -1.46 -3.04 -0.06
C 1.28 2.32 -0.63
C -2.43 -3.03 -2.05
O 1.16 -2.09 0.72
N -2.26 0.65 3.80
H 0.56 2.86 -0.01
C 1.59 0.95 -0.03
H -1.26 0.99 -1.62
C 0.67 1.97 -1.98
H 2.80 1.68 1.58
C -0.78 -2.36 -0.97
C 2.01 0.94 1.44
H -1.60 -0.38 0.55
N -2.51 -3.47 -0.78
C -0.27 0.21 2.16
H 2.18 2.94 -0.71
H 0.09 2.79 -2.42
C 0.86 1.21 2.40
C -0.20 0.73 -1.71
H -3.21 -4.04 -0.34
H -1.20 1.32 0.60
O 1.61 -1.69 -1.69
N -1.33 -2.31 -2.21
S 0.75 -1.57 -0.55
C 0.29 0.16 -0.36
H 1.21 1.14 3.43
C -1.38 0.44 3.09
H 1.46 1.72 -2.68
H 0.11 -0.80 2.34
H 2.44 -0.04 1.67
H -0.12 0.00 -2.52
C -0.78 0.32 0.72
H 0.47 2.22 2.26
H -3.16 -3.25 -2.80
H 2.40 0.52 -0.63

Structure: N#C[C@@H]1CC[C@@H]2CCC[C@]2(S(=O)(=O)c2nc[nH]n2)C1